Conformers of CC(=O)Nc1cccc(/C=C/COC(C)=O)c1 (calculated, isolated molecules, atoms numbered as in the SMILES, hydrogens last, machine-learned potential, ±0.004 eV)

conformer,shape,energy above the lowest (eV)
1,C1-C2-N4-C5 178°; C2-N4-C5-C6 -178°; C8-C9-C10-C11 -10°; C10-C11-C12-O13 115°; C11-C12-O13-C14 78°,0.000
2,C1-C2-N4-C5 -178°; C2-N4-C5-C6 -2°; C8-C9-C10-C11 14°; C10-C11-C12-O13 -110°; C11-C12-O13-C14 83°,0.007
3,C1-C2-N4-C5 -179°; C2-N4-C5-C6 178°; C8-C9-C10-C11 5°; C10-C11-C12-O13 122°; C11-C12-O13-C14 178°,0.022
4,C1-C2-N4-C5 -176°; C2-N4-C5-C6 177°; C8-C9-C10-C11 -10°; C10-C11-C12-O13 125°; C11-C12-O13-C14 175°,0.022
5,C1-C2-N4-C5 -177°; C2-N4-C5-C6 -2°; C8-C9-C10-C11 -12°; C10-C11-C12-O13 122°; C11-C12-O13-C14 176°,0.028